Tautomeric equilibria, calculated (gas phase, 298.15 K, from a machine-learned potential, ±2 kJ/mol):

tautomer A	tautomer B	ΔH (A to B) (kJ/mol)	ΔG (A to B) (kJ/mol)	B at equilibrium (%)
C=C(O)Oc1ccc(Cl)cn1	CC(=O)Oc1ccc(Cl)cn1	-88	-93	>99
C=C(O)Oc1ccc(Cl)nc1	CC(=O)Oc1ccc(Cl)nc1	-102	-104	>99
C=C(O)Oc1ccc(F)nc1	CC(=O)Oc1ccc(F)nc1	-102	-104	>99
C=C(O)Oc1ccc(O)cn1	CC(=O)Oc1ccc(O)cn1	-90	-95	>99
C=C(O)OC1=NCC(=O)C=C1	CC(=O)Oc1ccc(O)cn1	-150	-153	>99
CC(=O)OC1=NCC(=O)C=C1	CC(=O)Oc1ccc(O)cn1	-65	-63	>99
C=C(O)Oc1ccc(=O)[nH]c1	CC(=O)Oc1ccc(O)nc1	-111	-113	>99
CC(=O)Oc1ccc(=O)[nH]c1	CC(=O)Oc1ccc(O)nc1	-10	-10	99
C=C(O)Oc1ccc(O)nc1	CC(=O)Oc1ccc(O)nc1	-103	-105	>99
C=C(O)Oc1ccc(S(C)(=O)=O)cn1	CC(=O)Oc1ccc(S(C)(=O)=O)cn1	-86	-91	>99
C=C(O)Oc1ccc(S)nc1	CC(=O)Oc1ccc(S)nc1	-109	-111	>99
CC(=O)Oc1ccc(=S)[nH]c1	CC(=O)Oc1ccc(S)nc1	-13	-16	>99
C=C(O)Oc1ccc(=S)[nH]c1	CC(=O)Oc1ccc(S)nc1	-116	-120	>99
C=C(O)c1ccc(Br)cn1	CC(=O)c1ccc(Br)cn1	-36	-39	>99